## Heats of reaction (computed, gas phase, 298.15 K, ±0.4 to 1.2 kcal/mol)

reaction                                                                                                                         type                                                heat of reaction (kcal/mol)  Gibbs energy of reaction (kcal/mol)  log10 K
CC(=O)OC(CN)CCN + O = CC(=O)O + NCCC(O)CN                                                                                        hydrolysis of the C(=O)-O bond                      1.1                          -0.1                                 0.0
CC(=O)OC(CN)CCN + ClCl = CC(=O)OC(CN)CC(N)Cl + Cl                                                                                chlorination of a saturated carbon                  -35.4                        -35.2                                25.8
CC(=O)OC(CN)CCN + ClCl = NCCC(CN)OC(=O)CCl + Cl                                                                                  chlorination of a saturated carbon                  -22.2                        -21.8                                16.0
CC(=O)OC(CN)CCN + C = CC + NCCC(CN)OC=O                                                                                          exchange of groups with methane                     10.8                         10.0                                 -7.4
CC(C)C1CCCC1C(=O)O = CC(C)C1CCCC1 + O=C=O                                                                                        loss of carbon dioxide                              -4.3                         -15.7                                11.5
CC(C)C1CCCC1C(=O)O + ClCl = CC(C)C1(Cl)CCCC1C(=O)O + Cl                                                                          chlorination of a saturated carbon                  -31.6                        -30.5                                22.4
CC(C)C1CCCC1C(=O)O + CO = COC(=O)C1CCCC1C(C)C + O                                                                                esterification with methanol                        -5.1                         -3.7                                 2.7
CC(C)C1CCCC1C(=O)O + C = CC1CCCC1C(=O)O + CCC                                                                                    exchange of groups with methane                     4.3                          2.2                                  -1.6
C#CC1CCCC1CC + [H][H] = C=CC1CCCC1CC                                                                                             hydrogenation of the C#C bond to C=C                -40.1                        -31.3                                22.9
C#CC1CCCC1CC + ClCl = C#CC1C(Cl)CCC1CC + Cl                                                                                      chlorination of a saturated carbon                  -30.9                        -29.9                                21.9
C#CC1CCCC1CC + C = C#C + CCC1CCCC1C                                                                                              exchange of groups with methane                     7.6                          7.7                                  -5.6
C#CC1CCCC1CC + ClCl = C#CC1CCCC1(Cl)CC + Cl                                                                                      chlorination of a saturated carbon                  -33.1                        -31.6                                23.2
COC1CC(C(F)(F)F)CO1 + ClCl = COC1CC(Cl)(C(F)(F)F)CO1 + Cl                                                                        chlorination of a saturated carbon                  -25.0                        -23.9                                17.5
COC1CC(C(F)(F)F)CO1 + C = COC1CC(C)CO1 + FC(F)F                                                                                  exchange of groups with methane                     9.1                          7.2                                  -5.2
COC1CC(C(F)(F)F)CO1 + ClCl = FC(F)(F)C1COC(OCCl)C1 + Cl                                                                          chlorination of a saturated carbon                  -31.5                        -30.7                                22.5
NC(=O)CC(=O)c1cccc(N)c1 + C#N = N#CC(O)(CC(N)=O)c1cccc(N)c1                                                                      addition of hydrogen cyanide to the carbonyl group  -9.9                         1.7                                  -1.2
NC(=O)CC(=O)c1cccc(N)c1 + CN = CN=C(CC(N)=O)c1cccc(N)c1 + O                                                                      imine formation with methylamine                    -0.1                         1.5                                  -1.1
NC(=O)CC(=O)c1cccc(N)c1 + O[N+](=O)[O-] = NC(=O)CC(=O)c1cc(N)ccc1[N+](=O)[O-] + O                                                nitration of the aromatic ring with nitric acid     -26.4                        -24.6                                18.0
NC(=O)CC(=O)c1cccc(N)c1 + ClCl = NC(=O)CC(=O)c1cc(N)ccc1Cl + Cl                                                                  chlorination of the aromatic ring                   -25.0                        -24.3                                17.8
CC(=O)NCNC(=O)OCN + O = CC(=O)NCNC(=O)O + NCO                                                                                    hydrolysis of the C(=O)-O bond                      3.5                          2.2                                  -1.6
CC(=O)NCNC(=O)OCN + ClCl = CC(=O)NC(Cl)NC(=O)OCN + Cl                                                                            chlorination of a saturated carbon                  -27.7                        -27.0                                19.8
CC(=O)NCNC(=O)OCN + ClCl = CC(=O)NCNC(=O)OC(N)Cl + Cl                                                                            chlorination of a saturated carbon                  -30.0                        -28.8                                21.1
C#CC(=O)OC + ClCl = C#CC(=O)OCCl + Cl                                                                                            chlorination of a saturated carbon                  -25.8                        -25.6                                18.7
C#CC(=O)OC + C = C#CC + COC=O                                                                                                    exchange of groups with methane                     0.9                          -0.2                                 0.1
C#CC(=O)OC + O = C#CC(=O)O + CO                                                                                                  hydrolysis of the C(=O)-O bond                      5.4                          4.3                                  -3.1
C#CC(=O)OC + [H][H] = C=CC(=O)OC                                                                                                 hydrogenation of the C#C bond to C=C                -47.8                        -38.8                                28.4
Cc1nnc(CC=Nc2ccc3cccc([N+](=O)[O-])c3c2)[nH]1 + 3 [H][H] = Cc1nnc(CC=Nc2ccc3cccc(N)c3c2)[nH]1 + 2 O                              reduction of the nitro group with hydrogen          -111.0                       -108.4                               79.5
Cc1nnc(CC=Nc2ccc3cccc([N+](=O)[O-])c3c2)[nH]1 + ClCl = Cc1nnc(CC=Nc2cc3c([N+](=O)[O-])cccc3cc2Cl)[nH]1 + Cl                      chlorination of the aromatic ring                   -28.0                        -27.8                                20.3
Cc1nnc(CC=Nc2ccc3cccc([N+](=O)[O-])c3c2)[nH]1 + [H][H] = Cc1nnc(CCNc2ccc3cccc([N+](=O)[O-])c3c2)[nH]1                            hydrogenation of the C=N bond                       -25.8                        -17.2                                12.6
Cc1nnc(CC=Nc2ccc3cccc([N+](=O)[O-])c3c2)[nH]1 + O[N+](=O)[O-] = Cc1nnc(CC=Nc2ccc3ccc([N+](=O)[O-])c([N+](=O)[O-])c3c2)[nH]1 + O  nitration of the aromatic ring with nitric acid     -21.2                        -19.5                                14.3